# Conformers (computed, isolated molecules, atoms numbered as in the SMILES, hydrogens last, from a machine-learned potential, ±0.1 kcal/mol)

## C=C[C@H]1CCC=C1SC

conformer	shape	ΔE (kcal/mol)
1	C1-C2-C3-C4 115°; C6-C7-S8-C9 -134°	0.00
2	C1-C2-C3-C4 122°; C6-C7-S8-C9 -151°	0.18
3	C1-C2-C3-C4 -105°; C6-C7-S8-C9 -163°	0.34
4	C1-C2-C3-C4 -94°; C6-C7-S8-C9 -141°	1.71
5	C1-C2-C3-C4 16°; C6-C7-S8-C9 -126°	1.81

## C=C[C@H]1CCC=C1[N+](=O)[O-]

conformer	shape	ΔE (kcal/mol)
1	C1-C2-C3-C4 -105°; C6-C7-N8-O9 5°	0.00
2	C1-C2-C3-C4 130°; C6-C7-N8-O9 -174°	0.05
3	C1-C2-C3-C4 11°; C6-C7-N8-O9 -156°	1.06

## C=C[C@H]1CCC=C1c1ccc(C#N)cc1

conformer	shape	ΔE (kcal/mol)
1	C1-C2-C3-C4 -106°; C6-C7-C8-C9 -14°	0.00
2	C1-C2-C3-C4 115°; C6-C7-C8-C9 -148°	0.10
3	C1-C2-C3-C4 -100°; C6-C7-C8-C9 30°	1.29
4	C1-C2-C3-C4 3°; C6-C7-C8-C9 14°	1.68